**Geometry and vibrations of C#CC[P@](CCl)[C@H]1C[C@@H](CN)[C@@]2(C(F)F)CC[C@]12C, C14H21ClF2NP (computed, gas phase, Å, at the energy minimum)**

40
C#CC[P@](CCl)[C@H]1C[C@@H](CN)[C@@]2(C(F)F)CC[C@]12C C14H21ClF2NP
C -0.4571 4.7241 3.3652
C -0.4798 3.6017 2.9250
C -0.5083 2.2765 2.3260
P -0.0454 2.3535 0.5307
C -1.4994 3.2775 -0.1146
Cl -3.1217 2.6231 0.2841
C -0.4995 0.6324 0.0680
C -0.4241 0.3901 -1.4883
C -0.0405 -1.1196 -1.7625
C 1.2255 -1.3161 -2.5799
N 1.4866 -2.7460 -2.7324
C -0.0456 -1.6616 -0.3288
C -1.4873 -2.1116 -0.0520
F -1.6471 -3.3285 -0.6543
F -2.4490 -1.3170 -0.6016
C 0.7640 -2.6003 0.6268
C 0.5679 -1.4918 1.7211
C 0.4401 -0.4876 0.5314
C 1.8891 -0.0420 0.2576
H -0.4383 5.7028 3.7758
H 0.2116 1.6199 2.8184
H -1.5004 1.8330 2.4313
H -1.4632 4.2886 0.2843
H -1.4367 3.3230 -1.1991
H -1.5181 0.4559 0.4097
H -1.3821 0.6324 -1.9439
H 0.3266 1.0472 -1.9354
H -0.8455 -1.5814 -2.3377
H 1.0901 -0.7892 -3.5333
H 2.0901 -0.8729 -2.0930
H 2.2748 -2.8992 -3.3468
H 0.6899 -3.2020 -3.1596
H -1.7354 -2.2321 0.9994
H 0.3273 -3.5774 0.8154
H 1.7981 -2.7288 0.3314
H -0.3361 -1.6396 2.3068
H 1.4002 -1.3085 2.3977
H 2.2056 0.5676 1.1066
H 1.9892 0.5785 -0.6281
H 2.5836 -0.8747 0.1784

Vibrational wavenumbers, cm⁻¹: 23, 42, 46, 59, 74, 86, 111, 121, 134, 158, 177, 192, 213, 229, 244, 259, 302, 304, 322, 329, 333, 349, 361, 383, 413, 434, 451, 469, 549, 567, 587, 638, 640, 650, 662, 671, 700, 719, 756, 776, 780, 842, 857, 859, 872, 877, 899, 928, 946, 958, 964, 974, 1007, 1019, 1039, 1051, 1080, 1107, 1115, 1128, 1147, 1160, 1164, 1176, 1183, 1198, 1212, 1222, 1227, 1241, 1245, 1254, 1274, 1283, 1292, 1304, 1318, 1333, 1376, 1410, 1416, 1420, 1438, 1439, 1452, 1488, 1498, 1508, 1518, 1526, 1532, 1658, 2172, 2972, 3032, 3037, 3039, 3050, 3075, 3082, 3089, 3094, 3104, 3112, 3113, 3119, 3125, 3137, 3147, 3152, 3179, 3462, 3497, 3586
Zero-point energy: 8.997 eV
Entropy at 298.15 K (vibrations below 60 cm^-1 counted as 60): 616.2 J/(mol K)
Rotational constants (GHz): 0.524, 0.203, 0.188